## Computed bonds broken and formed (gas phase, 298.15 K, bond dissociation enthalpies in kJ/mol, from a machine-learned potential, ±2 kJ/mol)

C#CCCCCC(F)(F)F + C → C#CCCC + CCC(F)(F)F
Broken: C-C in C#CCCCCC(F)(F)F 380.8, C-H in C 438.0
Formed: C-C in C#CCCC 379.0, C-H in CCC(F)(F)F 430.3
ΔH = 818.8 - 809.3 = 9.5 kJ/mol

CC(=O)c1c(C=O)cccc1N(C)C + ClCl → CN(C)c1cccc(C=O)c1Cl + CC(=O)Cl
Broken: C-C in CC(=O)c1c(C=O)cccc1N(C)C 383.2, Cl-Cl in ClCl 242.0
Formed: C-Cl in CN(C)c1cccc(C=O)c1Cl 383.8, C-Cl in CC(=O)Cl 352.4
ΔH = 625.2 - 736.2 = -111.0 kJ/mol